Enthalpies of isomers of C4H12N2O2Si (calculated, isolated molecules, 298.15 K, machine-learned potential, ±1.7 kJ/mol):

isomer: enthalpy above the lowest of these (kJ/mol)
C[Si](C)(C)NC(=O)NO: 0.0
CN(C)CO[SiH2]C(N)=O: 31.5